# Calculated electron affinities of radicals (isolated molecules, 298.15 K, ±1.9 kJ/mol)

radical: anion, electron affinity (kJ/mol)
CN(C)[C](C=O)CO: CN(C)[C-](C=O)CO, 150.2
NC(=O)[CH]NCCO: NC(=O)[CH-]NCCO, 163.2
NC(=O)C[N]CCO: NC(=O)C[N-]CCO, 176.0
C=CCC(CF)=N[O]: C=CCC(CF)=N[O-], 194.7
C#CC(N)(O)[CH]S(C)=O: C#CC(N)(O)[CH-]S(C)=O, 199.8
CC1CCCCC1[S]: CC1CCCCC1[S-], 204.4
C#CC([NH])(O)CS(C)=O: C#CC([NH-])(O)CS(C)=O, 211.2
CN(C)C(C=O)C[O]: CN(C)C(C=O)C[O-], 217.8
NC(=O)CNCC[O]: NC(=O)CNCC[O-], 231.2
C#CC(N)(O)CS([CH2])=O: C#CC(N)(O)CS([CH2-])=O, 231.5
CC#C[N]C(N)=O: CC#C[N-]C(N)=O, 235.8
CC#CNC([NH])=O: CC#CNC([NH-])=O, 281.6
C#CC(N)([O])CS(C)=O: C#CC(N)([O-])CS(C)=O, 298.2
[NH]C(=O)CNCCO: [NH-]C(=O)CNCCO, 333.8
[C]#CC(N)(O)CS(C)=O: [C-]#CC(N)(O)CS(C)=O, 346.2